# Bond strengths, calculated (gas phase, 298.15 K, some bonds left out, ±0.02 eV)

## CC(=O)OCOC(=O)OCS(C)=O

bond: radicals formed, bond dissociation enthalpy (eV)
- C-H: [CH2]S(=O)COC(=O)OCOC(C)=O + [H] (hydrogen atom), 4.423
- C-H: CC(=O)O[CH]OC(=O)OCS(C)=O + [H] (hydrogen atom), 4.415
- C-H: CC(=O)OCOC(=O)O[CH]S(C)=O + [H] (hydrogen atom), 4.338
- C-H: [CH2]C(=O)OCOC(=O)OCS(C)=O + [H] (hydrogen atom), 4.310
- C-O: CC(=O)OC[O] + CS(=O)CO[C]=O, 4.291
- C-O: C[C]=O (acetyl radical) + CS(=O)COC(=O)OC[O], 4.192
- C-C: [CH3] (methyl radical) + CS(=O)COC(=O)OCO[C]=O, 4.137
- C-O: [CH2]OC(C)=O + CS(=O)COC([O])=O, 3.981
- C-O: CC([O])=O + [CH2]OC(=O)OCS(C)=O, 3.921
- C-O: CC(=O)OCOC([O])=O + [CH2]S(C)=O, 3.726
- C-S: CC(=O)OCOC(=O)OC[S]=O + [CH3] (methyl radical), 2.382
- C-S: [CH2]OC(=O)OCOC(C)=O + C[S]=O, 2.174

## C=Cc1ccc(C(C)=O)nc1

- C-C: [CH]=C (vinyl radical) + CC(=O)c1cc[c]cn1, 5.074
- C-H: C=Cc1c[c]c(C(C)=O)nc1 + [H] (hydrogen atom), 4.982
- C-H: C=Cc1[c]cc(C(C)=O)nc1 + [H] (hydrogen atom), 4.840
- C-H: [CH]=Cc1ccc(C(C)=O)nc1 + [H] (hydrogen atom), 4.818
- C-H: C=Cc1[c]nc(C(C)=O)cc1 + [H] (hydrogen atom), 4.627
- C-H: C=[C]c1ccc(C(C)=O)nc1 + [H] (hydrogen atom), 4.429
- C-H: [CH2]C(=O)c1ccc(C=C)cn1 + [H] (hydrogen atom), 4.146
- C-C: C=Cc1cc[c]nc1 + C[C]=O (acetyl radical), 4.101
- C-C: C=Cc1ccc([C]=O)nc1 + [CH3] (methyl radical), 3.843